**Geometry and vibrations of C[C@H](CC(=O)O)[C@@H]1CCCN[C@@H]1N, C9H18N2O2 (computed, isolated molecules, Å, at the energy minimum)**

31
C9H18N2O2
N 1.464 0.091 -1.341
H -3.037 0.748 1.134
H -1.911 0.372 2.438
C 1.839 1.495 -1.202
O -1.281 -1.208 -2.156
C -1.103 0.072 0.442
H -0.010 2.439 -0.612
H -1.281 -2.058 0.938
H 1.800 1.959 -2.187
H -1.177 0.587 -0.517
H 1.770 -2.309 -0.973
N 1.107 -1.971 -0.286
H 2.370 -0.413 0.417
C 0.892 1.519 1.125
C -1.669 -1.333 0.225
C 0.368 0.089 0.908
C 0.989 2.276 -0.199
H 1.428 3.262 -0.037
H 0.573 -0.006 -1.817
H 0.281 2.065 1.840
O -1.679 -3.198 -1.220
H -1.740 1.867 1.518
C 1.384 -0.563 -0.049
C -1.994 0.812 1.442
H -1.586 -3.440 -2.150
H -2.754 -1.311 0.368
H 1.892 1.453 1.564
H 1.247 -2.506 0.562
H 2.883 1.523 -0.876
C -1.479 -1.867 -1.165
H 0.413 -0.446 1.866

Harmonic vibrations (cm^-1): 54, 96, 113, 126, 172, 194, 216, 234, 284, 305, 318, 368, 375, 396, 427, 461, 471, 513, 554, 606, 636, 644, 674, 787, 828, 862, 879, 887, 902, 919, 925, 960, 978, 998, 1039, 1054, 1075, 1104, 1137, 1142, 1156, 1176, 1182, 1193, 1215, 1244, 1284, 1304, 1308, 1324, 1338, 1355, 1365, 1379, 1386, 1396, 1407, 1414, 1428, 1436, 1466, 1489, 1494, 1502, 1506, 1514, 1528, 1634, 1803, 2940, 2984, 3018, 3027, 3028, 3031, 3033, 3064, 3078, 3094, 3099, 3102, 3113, 3130, 3491, 3496, 3582, 3776
Zero-point energy: 730 kJ/mol
Entropy at 298.15 K (vibrations below 60 cm^-1 counted as 60): 461.8 J/(mol K)
Rotational constants (GHz): 1.156, 0.646, 0.527